# Enthalpies of homolysis (computed, gas phase, 298.15 K, ±2 kJ/mol)

## CC(C)(C)c1cc(S(C)(=O)=O)n[nH]1

bond: radicals formed | enthalpy of homolysis (kJ/mol)
C-H: CC(C)(C)c1[c]c(S(C)(=O)=O)n[nH]1 + hydrogen atom, [H] | 511.8
C-C: tert-butyl radical, C[C](C)C + CS(=O)(=O)c1c[c][nH]n1 | 456.1
N-H: CC(C)(C)C1=CC(S(C)(=O)=O)=N[N]1 + hydrogen atom, [H] | 445.6
C-H: [CH2]S(=O)(=O)c1cc(C(C)(C)C)[nH]n1 + hydrogen atom, [H] | 438.0
C-H: [CH2]C(C)(C)c1cc(S(C)(=O)=O)n[nH]1 + hydrogen atom, [H] | 426.9
C-S: CC(C)(C)c1c[c]n[nH]1 + C[S](=O)=O | 357.2
C-C: methyl radical, [CH3] + C[C](C)c1cc(S(C)(=O)=O)n[nH]1 | 318.7
C-S: CC(C)(C)c1cc([S](=O)=O)n[nH]1 + methyl radical, [CH3] | 305.1

## CS(=O)(=O)CCCCC[N+](=O)[O-]

C-H: [CH2]S(=O)(=O)CCCCC[N+](=O)[O-] + hydrogen atom, [H] | 438.2
C-H: CS(=O)(=O)[CH]CCCC[N+](=O)[O-] + hydrogen atom, [H] | 418.2
C-H: CS(=O)(=O)CC[CH]CC[N+](=O)[O-] + hydrogen atom, [H] | 413.2
C-H: CS(=O)(=O)CCC[CH]C[N+](=O)[O-] + hydrogen atom, [H] | 412.2
C-H: CS(=O)(=O)C[CH]CCC[N+](=O)[O-] + hydrogen atom, [H] | 407.6
C-H: CS(=O)(=O)CCCC[CH][N+](=O)[O-] + hydrogen atom, [H] | 400.5
C-C: [CH2]S(C)(=O)=O + [CH2]CCC[N+](=O)[O-] | 388.2
C-C: [CH2]CCS(C)(=O)=O + [CH2]C[N+](=O)[O-] | 381.9
C-C: [CH2]CCCS(C)(=O)=O + [CH2][N+](=O)[O-] | 381.5
C-C: [CH2]CS(C)(=O)=O + [CH2]CC[N+](=O)[O-] | 372.5
C-S: C[S](=O)=O + [CH2]CCCC[N+](=O)[O-] | 304.5
C-S: methyl radical, [CH3] + O=[N+]([O-])CCCCC[S](=O)=O | 299.7
C-N: [CH2]CCCCS(C)(=O)=O + O=[N+][O-] | 261.7